Computed geometry and vibrations of C/[N+]([O-])=C\CN, C3H8N2O (gas phase, Å, at the energy minimum)

Harmonic vibrations (cm^-1): 78, 127, 153, 264, 305, 426, 506, 518, 613, 796, 817, 865, 974, 1044, 1113, 1131, 1151, 1201, 1293, 1344, 1390, 1435, 1441, 1478, 1503, 1532, 1632, 1657, 3021, 3064, 3079, 3174, 3196, 3221, 3497, 3587
Zero-point energy: 315 kJ/mol
Entropy at 298.15 K (vibrations below 60 cm^-1 counted as 60): 344.4 J/(mol K)
Rotational constants (GHz): 7.200, 2.304, 1.967

14
C3H8N2O
C 1.2004 0.7699 -0.9847
N -0.1240 0.2463 -1.3516
O -0.3506 0.2016 -2.6008
C -0.9899 -0.1206 -0.4424
C -0.7434 -0.0410 1.0302
N 0.2372 -1.0392 1.4741
H 1.9049 0.3064 -1.6655
H 1.4430 0.5216 0.0419
H 1.1880 1.8428 -1.1546
H -1.9231 -0.4834 -0.8448
H -0.3605 0.9437 1.3034
H -1.7173 -0.1435 1.5160
H 0.2987 -1.0408 2.4842
H -0.0635 -1.9640 1.1947